Bond lengths and angles (computed, gas phase, atoms numbered as in the SMILES, hydrogens last):

N[C@@H](C[N+](=O)[O-])c1ccccc1:

bond: length (Å)
N1-C2: 1.455
C2-C3: 1.529
C3-N4: 1.493
N4=O5: 1.225
N4-O6: 1.220
C2-C7: 1.513
C7:C8: 1.394
C8:C9: 1.390
C9:C10: 1.391
C10:C11: 1.391
C11:C12: 1.391
C12:C7: 1.394
N1-H13: 1.011
N1-H14: 1.012
C2-H15: 1.098
C3-H16: 1.086
C3-H17: 1.084
C8-H18: 1.083
C9-H19: 1.081
C10-H20: 1.081
C11-H21: 1.081
C12-H22: 1.081

angle: value (degrees)
N1-C2-C3: 109.3
N1-C2-C7: 110.9
C3-C2-C7: 108.1
C2-C3-N4: 109.8
C3-N4-O5: 117.4
C3-N4-O6: 117.5
O5-N4-O6: 125.0
C2-C7-C8: 119.7
C2-C7-C12: 120.9
C8-C7-C12: 119.3
C7-C8-C9: 120.5
C8-C9-C10: 120.0
C9-C10-C11: 119.7
C10-C11-C12: 120.3

Fc1ccc(/C(=C/C2CCC2)C2CC2)cc1:

bond: length (Å)
F1-C2: 1.345
C2:C3: 1.383
C3:C4: 1.389
C4:C5: 1.399
C5-C6: 1.482
C6=C7: 1.344
C7-C8: 1.484
C8-C9: 1.553
C9-C10: 1.543
C10-C11: 1.543
C6-C12: 1.496
C12-C13: 1.504
C13-C14: 1.501
C5:C15: 1.398
C15:C16: 1.390
C16:C2: 1.382
C11-C8: 1.552
C14-C12: 1.505
C3-H17: 1.080
C4-H18: 1.081
C7-H19: 1.087
C8-H20: 1.088
C9-H21: 1.091
C9-H22: 1.088
C10-H23: 1.087
C10-H24: 1.089
C11-H25: 1.091
C11-H26: 1.088
C12-H27: 1.084
C13-H28: 1.079
C13-H29: 1.080
C14-H30: 1.080
C14-H31: 1.080
C15-H32: 1.081
C16-H33: 1.080

angle: value (degrees)
F1-C2-C3: 118.9
F1-C2-C16: 119.1
C3-C2-C16: 122.0
C2-C3-C4: 118.6
C3-C4-C5: 121.4
C4-C5-C6: 121.6
C4-C5-C15: 118.0
C6-C5-C15: 120.4
C5-C6-C7: 120.7
C5-C6-C12: 117.2
C7-C6-C12: 122.1
C6-C7-C8: 127.0
C7-C8-C9: 118.3
C7-C8-C11: 118.1

N#Cc1ccc([C@H]2CC[C@H](C(F)F)CC2)cc1:

bond: length (Å)
N1#C2: 1.158
C2-C3: 1.434
C3:C4: 1.397
C4:C5: 1.386
C5:C6: 1.398
C6-C7: 1.506
C7-C8: 1.531
C8-C9: 1.524
C9-C10: 1.527
C10-C11: 1.506
C11-F12: 1.361
C11-F13: 1.361
C10-C14: 1.527
C14-C15: 1.524
C6:C16: 1.395
C16:C17: 1.388
C17:C3: 1.394
C15-C7: 1.531
C4-H18: 1.080
C5-H19: 1.082
C7-H20: 1.096
C8-H21: 1.094
C8-H22: 1.091
C9-H23: 1.089
C9-H24: 1.096
C10-H25: 1.095
C11-H26: 1.091
C14-H27: 1.089
C14-H28: 1.095
C15-H29: 1.094
C15-H30: 1.091
C16-H31: 1.082
C17-H32: 1.080

angle: value (degrees)
N1-C2-C3: 179.8
C2-C3-C4: 120.0
C2-C3-C17: 120.1
C4-C3-C17: 119.9
C3-C4-C5: 119.7
C4-C5-C6: 121.1
C5-C6-C7: 121.0
C5-C6-C16: 118.4
C7-C6-C16: 120.6
C6-C7-C8: 112.0
C6-C7-C15: 111.9
C8-C7-C15: 110.0
C7-C8-C9: 111.4
C8-C9-C10: 111.1

C#C[C@@H](Cl)CCC(C)=O:

bond: length (Å)
C1#C2: 1.204
C2-C3: 1.454
C3-Cl4: 1.807
C3-C5: 1.525
C5-C6: 1.518
C6-C7: 1.514
C7-C8: 1.506
C7=O9: 1.212
C1-H10: 1.062
C3-H11: 1.086
C5-H12: 1.089
C5-H13: 1.091
C6-H14: 1.093
C6-H15: 1.092
C8-H16: 1.090
C8-H17: 1.090
C8-H18: 1.085

angle: value (degrees)
C1-C2-C3: 178.0
C2-C3-Cl4: 109.2
C2-C3-C5: 111.6
Cl4-C3-C5: 110.3
C3-C5-C6: 113.8
C5-C6-C7: 114.0
C6-C7-C8: 116.3
C6-C7-O9: 121.8
C8-C7-O9: 121.9

C1C[C@@H]2[C@@H]3NCN[C@@H]3CN[C@H]2C1:

bond: length (Å)
C1-C2: 1.552
C2-C3: 1.524
C3-C4: 1.516
C4-N5: 1.471
N5-C6: 1.481
C6-N7: 1.464
N7-C8: 1.467
C8-C9: 1.529
C9-N10: 1.462
N10-C11: 1.453
C11-C12: 1.519
C12-C1: 1.549
C11-C3: 1.518
C8-C4: 1.540
C1-H13: 1.088
C1-H14: 1.089
C2-H15: 1.091
C2-H16: 1.090
C3-H17: 1.097
C4-H18: 1.098
N5-H19: 1.009
C6-H20: 1.089
C6-H21: 1.090
N7-H22: 1.012
C8-H23: 1.089
C9-H24: 1.089
C9-H25: 1.099
N10-H26: 1.012
C11-H27: 1.103
C12-H28: 1.090
C12-H29: 1.091

angle: value (degrees)
C2-C1-C12: 106.0
C1-C2-C3: 103.7
C2-C3-C4: 119.4
C2-C3-C11: 102.4
C4-C3-C11: 112.2
C3-C4-N5: 114.1
C3-C4-C8: 111.9
N5-C4-C8: 102.2
C4-N5-C6: 107.3
N5-C6-N7: 107.9
C6-N7-C8: 103.8
N7-C8-C9: 108.9
N7-C8-C4: 103.9
C9-C8-C4: 113.1

C1C[C@@H]2[C@@H]3NCN[C@H]3CN[C@H]2C1:

bond: length (Å)
C1-C2: 1.557
C2-C3: 1.522
C3-C4: 1.525
C4-N5: 1.462
N5-C6: 1.485
C6-N7: 1.484
N7-C8: 1.459
C8-C9: 1.523
C9-N10: 1.489
N10-C11: 1.454
C11-C12: 1.518
C12-C1: 1.555
C11-C3: 1.536
C8-C4: 1.524
C1-H13: 1.088
C1-H14: 1.088
C2-H15: 1.093
C2-H16: 1.088
C3-H17: 1.096
C4-H18: 1.097
N5-H19: 1.013
C6-H20: 1.089
C6-H21: 1.089
N7-H22: 1.014
C8-H23: 1.095
C9-H24: 1.093
C9-H25: 1.090
N10-H26: 1.012
C11-H27: 1.094
C12-H28: 1.092
C12-H29: 1.088

angle: value (degrees)
C2-C1-C12: 106.6
C1-C2-C3: 102.0
C2-C3-C4: 124.5
C2-C3-C11: 100.6
C4-C3-C11: 108.7
C3-C4-N5: 120.2
C3-C4-C8: 111.5
N5-C4-C8: 103.2
C4-N5-C6: 103.8
N5-C6-N7: 109.1
C6-N7-C8: 103.5
N7-C8-C9: 117.4
N7-C8-C4: 103.0
C9-C8-C4: 112.1